# Conformers of C=C[C@H](CF)OC/C=C\OC(C)=O (calculated, gas phase, atoms numbered as in the SMILES, hydrogens last, from a machine-learned potential, ±0.4 kJ/mol)

conformer: shape | energy above the lowest (kJ/mol)
1: C1-C2-C3-C4 110°; C2-C3-C4-F5 58°; C2-C3-O6-C7 -83°; C3-O6-C7-C8 -74°; O6-C7-C8-C9 114° | 0.0
2: C1-C2-C3-C4 125°; C2-C3-C4-F5 69°; C2-C3-O6-C7 -160°; C3-O6-C7-C8 64°; O6-C7-C8-C9 -98° | 1.7
3: C1-C2-C3-C4 110°; C2-C3-C4-F5 58°; C2-C3-O6-C7 -82°; C3-O6-C7-C8 175°; O6-C7-C8-C9 -128° | 2.5
4: C1-C2-C3-C4 -119°; C2-C3-C4-F5 63°; C2-C3-O6-C7 -70°; C3-O6-C7-C8 -180°; O6-C7-C8-C9 133° | 2.8
5: C1-C2-C3-C4 124°; C2-C3-C4-F5 65°; C2-C3-O6-C7 -149°; C3-O6-C7-C8 -178°; O6-C7-C8-C9 127° | 7.2